## Interaction energies (computed, gas phase, molecules kept rigid in the shapes that they have in contact, zero with the same shapes far apart, from a machine-learned potential, ±0.4 kJ/mol)

### C#C/C=C/OC and CN (methylamine), C···N

| distance (Å) | interaction energy (kJ/mol) |
| --- | --- |
| 2.93 | -9 |
| 3.13 | -17 |
| 3.33 | -19 |
| 3.53 | -18 |
| 3.73 | -15 |
| 4.03 | -12 |
| 4.33 | -9 |
| 4.83 | -5 |
| 5.33 | -3 |
| 6.33 | -1 |
| 7.33 | 0 |
| 9.33 | 0 |

### C[P@@H]OC(C)=O and CSC (dimethyl sulfide), C···S

| distance (Å) | interaction energy (kJ/mol) |
| --- | --- |
| 3.20 | -10 |
| 3.40 | -19 |
| 3.60 | -21 |
| 3.80 | -19 |
| 4.00 | -17 |
| 4.30 | -13 |
| 4.60 | -10 |
| 5.10 | -6 |
| 5.60 | -4 |
| 6.60 | -2 |
| 7.60 | -1 |
| 9.60 | 0 |